## Bond lengths and angles of O/N=C\c1ccc(Cc2ccnc(NO)c2)cc1, computed (gas phase, atoms numbered as in the SMILES, hydrogens last)

{"bond": "O1-N2", "length_angstrom": 1.398}
{"bond": "N2=C3", "length_angstrom": 1.282}
{"bond": "C3-C4", "length_angstrom": 1.466}
{"bond": "C4:C5", "length_angstrom": 1.399}
{"bond": "C5:C6", "length_angstrom": 1.391}
{"bond": "C6:C7", "length_angstrom": 1.391}
{"bond": "C7-C8", "length_angstrom": 1.508}
{"bond": "C8-C9", "length_angstrom": 1.508}
{"bond": "C9:C10", "length_angstrom": 1.397}
{"bond": "C10:C11", "length_angstrom": 1.383}
{"bond": "C11:N12", "length_angstrom": 1.338}
{"bond": "N12:C13", "length_angstrom": 1.327}
{"bond": "C13-N14", "length_angstrom": 1.403}
{"bond": "N14-O15", "length_angstrom": 1.418}
{"bond": "C13:C16", "length_angstrom": 1.397}
{"bond": "C7:C17", "length_angstrom": 1.396}
{"bond": "C17:C18", "length_angstrom": 1.384}
{"bond": "C18:C4", "length_angstrom": 1.403}
{"bond": "C16:C9", "length_angstrom": 1.385}

{"angle": "O1-N2-C3", "value_degrees": 113.4}
{"angle": "N2-C3-C4", "value_degrees": 133.0}
{"angle": "C3-C4-C5", "value_degrees": 125.9}
{"angle": "C3-C4-C18", "value_degrees": 115.9}
{"angle": "C5-C4-C18", "value_degrees": 118.2}
{"angle": "C4-C5-C6", "value_degrees": 120.0}
{"angle": "C5-C6-C7", "value_degrees": 121.6}
{"angle": "C6-C7-C8", "value_degrees": 121.2}
{"angle": "C6-C7-C17", "value_degrees": 118.4}
{"angle": "C8-C7-C17", "value_degrees": 120.4}
{"angle": "C7-C8-C9", "value_degrees": 112.7}
{"angle": "C8-C9-C10", "value_degrees": 120.7}
{"angle": "C8-C9-C16", "value_degrees": 121.1}
{"angle": "C10-C9-C16", "value_degrees": 118.2}